## Reaction enthalpies from bond strengths (computed, isolated molecules, 298.15 K, bond dissociation enthalpies in kcal/mol, machine-learned potential, ±0.6 kcal/mol)

FC(F)(F)CCc1cccc(-c2ccccc2)c1 + ammonia (N) → NCc1cccc(-c2ccccc2)c1 + CC(F)(F)F: ΔH 9.0 kcal/mol
  broken: C-C in FC(F)(F)CCc1cccc(-c2ccccc2)c1 81.1, N-H in ammonia (N) 107.2
  formed: C-N in NCc1cccc(-c2ccccc2)c1 73.2, C-H in CC(F)(F)F 106.1

FC(F)(F)CCc1cccc(Br)c1 + hydrogen chloride (Cl) → FC(F)(F)CC(Cl)c1cccc(Br)c1 + hydrogen ([H][H]): ΔH 17.5 kcal/mol
  broken: C-H in FC(F)(F)CCc1cccc(Br)c1 89.3, Cl-H in hydrogen chloride (Cl) 103.0
  formed: C-Cl in FC(F)(F)CC(Cl)c1cccc(Br)c1 70.7, H-H in hydrogen ([H][H]) 104.1